**Conformers of O[C@@H](Cc1ccccc1)[C@@H](O)C1CCC1, calculated (isolated molecules, atoms numbered as in the SMILES, hydrogens last, from a machine-learned potential, ±0.004 eV)**

{"conformer": "1", "shape": "H16-O1-C2-C3 -78°; O1-C2-C3-C4 -173°; C2-C3-C4-C5 73°; O1-C2-C10-O11 -57°; C2-C10-O11-H26 166°; hydrogen bond O1-H···O11 2.23 Å", "relative_energy_ev": 0.000}
{"conformer": "2", "shape": "H16-O1-C2-C3 -53°; O1-C2-C3-C4 60°; C2-C3-C4-C5 93°; O1-C2-C10-O11 51°; C2-C10-O11-H26 -37°; hydrogen bond O11-H···O1 2.12 Å", "relative_energy_ev": 0.008}
{"conformer": "3", "shape": "H16-O1-C2-C3 46°; O1-C2-C3-C4 -58°; C2-C3-C4-C5 -81°; O1-C2-C10-O11 -56°; C2-C10-O11-H26 47°; hydrogen bond O11-H···O1 2.20 Å", "relative_energy_ev": 0.015}
{"conformer": "4", "shape": "H16-O1-C2-C3 46°; O1-C2-C3-C4 -57°; C2-C3-C4-C5 97°; O1-C2-C10-O11 -54°; C2-C10-O11-H26 46°; hydrogen bond O11-H···O1 2.15 Å", "relative_energy_ev": 0.018}
{"conformer": "5", "shape": "H16-O1-C2-C3 59°; O1-C2-C3-C4 -59°; C2-C3-C4-C5 96°; O1-C2-C10-O11 55°; C2-C10-O11-H26 -44°; hydrogen bond O11-H···O1 2.13 Å", "relative_energy_ev": 0.026}